## Geometry and vibrations (calculated, gas phase, Å, at the energy minimum)

### CCO[C@]1(Cc2ccnnn2)[C@@H]2CC[C@@H]2[C@@H]1Cl, C12H16ClN3O

33
CCO[C@]1(Cc2ccnnn2)[C@@H]2CC[C@@H]2[C@@H]1Cl C12H16ClN3O
H 0.19 -1.55 1.51
H -0.42 -2.38 0.08
C -1.84 -1.12 0.99
H 0.95 0.37 2.26
C -0.43 -1.44 0.62
N -4.07 -1.60 0.58
N -4.47 -0.68 1.44
H 0.42 -1.96 -2.77
H -1.46 -0.90 -1.65
H 2.14 2.52 2.56
C -3.55 0.04 2.10
H 2.00 -1.67 -0.51
C 0.18 -0.35 -0.27
C 2.29 0.27 -1.66
C 1.24 0.97 1.39
C -0.55 -0.31 -1.64
H 3.37 0.14 -1.59
C 1.39 2.42 1.78
O 0.25 0.89 0.38
H 1.26 0.72 -3.61
H 1.70 3.01 0.92
H 0.44 2.82 2.14
N -2.79 -1.82 0.35
C 1.67 -0.09 -3.02
H 2.03 1.26 -1.30
H 2.19 0.57 1.01
Cl -1.01 1.29 -2.25
H -1.46 0.45 2.43
C 0.66 -1.00 -2.32
C -2.19 -0.14 1.90
C 1.46 -0.85 -0.98
H 2.35 -0.68 -3.64
H -3.94 0.78 2.78

Harmonic vibrations (cm^-1): 27, 42, 51, 60, 101, 108, 129, 165, 197, 230, 232, 252, 266, 304, 337, 367, 386, 446, 458, 513, 570, 590, 678, 685, 717, 743, 793, 812, 824, 833, 835, 860, 872, 892, 940, 951, 961, 976, 978, 1004, 1017, 1020, 1058, 1084, 1095, 1102, 1110, 1124, 1143, 1151, 1164, 1182, 1193, 1209, 1249, 1254, 1257, 1270, 1277, 1290, 1304, 1312, 1325, 1333, 1349, 1352, 1405, 1432, 1436, 1477, 1481, 1491, 1496, 1508, 1535, 1579, 1617, 2992, 3037, 3050, 3056, 3072, 3076, 3100, 3110, 3114, 3124, 3126, 3130, 3136, 3141, 3197, 3221
Zero-point energy: 169.5 kcal/mol
Entropy at 298.15 K (vibrations below 60 cm^-1 counted as 60): 532.2 J/(mol K)
Rotational constants (GHz): 0.656, 0.325, 0.277

### CC(C)(C)CC(=O)C(=O)C[SiH3], C8H16O2Si

27
CC(C)(C)CC(=O)C(=O)C[SiH3] C8H16O2Si
C -0.39 -2.01 0.09
C 0.65 -1.09 -0.59
O 1.82 -1.23 -0.32
C -0.72 2.22 -1.97
H -1.70 1.84 -2.26
O -1.55 -1.98 -0.27
H 1.77 1.29 0.24
H 0.86 0.02 -2.36
H -0.82 -0.41 -1.97
C 0.12 -2.89 1.18
C 1.27 1.92 -0.50
H -0.52 -3.76 1.27
C -0.07 1.32 -0.92
H 0.71 -2.90 3.86
H -0.53 0.67 1.11
C -1.00 1.23 0.30
H 1.15 -3.19 0.97
H 1.12 2.90 -0.05
H -1.24 -1.62 3.22
H 1.93 2.03 -1.36
Si 0.14 -2.00 2.84
H -0.10 2.28 -2.86
H -0.85 3.23 -1.58
H 0.97 -0.78 2.75
H -1.21 2.23 0.68
H -1.94 0.74 0.05
C 0.13 -0.07 -1.56

Harmonic vibrations (cm^-1): 31, 42, 63, 85, 123, 139, 160, 223, 243, 280, 293, 302, 320, 371, 390, 401, 425, 474, 506, 521, 566, 605, 683, 741, 761, 838, 884, 920, 936, 940, 953, 956, 963, 966, 970, 1020, 1058, 1076, 1136, 1160, 1200, 1236, 1270, 1297, 1320, 1360, 1404, 1408, 1433, 1434, 1473, 1486, 1490, 1492, 1512, 1515, 1522, 1746, 1753, 2262, 2268, 2271, 3023, 3026, 3032, 3060, 3072, 3094, 3103, 3106, 3107, 3116, 3118, 3124, 3143
Zero-point energy: 139.8 kcal/mol
Entropy at 298.15 K (vibrations below 60 cm^-1 counted as 60): 488.5 J/(mol K)
Rotational constants (GHz): 1.506, 0.556, 0.542